# Acidities (calculated, isolated molecules, 298.15 K, machine-learned potential, ±2 kJ/mol)

## C=CCC(=O)C(=O)CC(F)F

ion formed: atom, deprotonation enthalpy (kJ/mol)
C=C[CH-]C(=O)C(=O)CC(F)F: C, 1389.9
C=CCC(=O)C(=O)[CH-]C(F)F: C, 1408.9

## C=CCC(=O)C(=O)CC1CCC1

C=C[CH-]C(=O)C(=O)CC1CCC1: C, 1421.4
C=CCC(=O)C(=O)[CH-]C1CCC1: C, 1457.3

## C=CCC(=O)C(=O)Cc1cccs1

C=CCC(=O)C(=O)[CH-]c1cccs1: C, 1393.6
C=C[CH-]C(=O)C(=O)Cc1cccs1: C, 1405.9

## C=CCCC(=O)C(=O)CC

C=CC[CH-]C(=O)C(=O)CC: C, 1466.8

## C=CCCC(=O)C(=O)CCl

C=CCCC(=O)C(=O)[CH-]Cl: C, 1428.5
C=CC[CH-]C(=O)C(=O)CCl: C, 1432.0

## C=CCCC(=O)C(=O)Cc1ccc(N)cc1

C=CCCC(=O)C(=O)[CH-]c1ccc(N)cc1: C, 1433.9
C=CC[CH-]C(=O)C(=O)Cc1ccc(N)cc1: C, 1461.4
C=CCCC(=O)C(=O)Cc1ccc([NH-])cc1: N, 1489.7

## C=CCCC(=O)C(C)=O

C=CC[CH-]C(=O)C(C)=O: C, 1467.5
C=CCCC(=O)C([CH2-])=O: C, 1481.0

## CC#CCC(=O)C(=O)CCCO

CC#C[CH-]C(=O)C(=O)CCCO: C, 1384.4
CC#CCC(=O)C(=O)[CH-]CCO: C, 1416.4

## CC#CCC(=O)C(=O)COC(C)=O

CC#C[CH-]C(=O)C(=O)COC(C)=O: C, 1407.5
CC#CCC(=O)C(=O)[CH-]OC(C)=O: C, 1452.0
[CH2-]C(=O)OCC(=O)C(=O)CC#CC: C, 1480.4

## CC(=O)C(=O)CBr

CC(=O)C(=O)[CH-]Br: C, 1436.6
[CH2-]C(=O)C(=O)CBr: C, 1454.0

## CC(=O)C(=O)CC(C)C

CC(=O)C(=O)[CH-]C(C)C: C, 1475.4
[CH2-]C(=O)C(=O)CC(C)C: C, 1484.8

## CC(=O)C(=O)CC(F)F

CC(=O)C(=O)[CH-]C(F)F: C, 1419.8
[CH2-]C(=O)C(=O)CC(F)F: C, 1450.1